Conformers, calculated (gas phase, atoms numbered as in the SMILES, hydrogens last, machine-learned potential, ±0.004 eV)

O[C@@H](/C=C/F)c1ccccc1:

| conformer | shape | relative energy (eV) |
| --- | --- | --- |
| 1 | H12-O1-C2-C3 -170°; O1-C2-C3-C4 2°; O1-C2-C6-C7 -59° | 0.000 |
| 2 | H12-O1-C2-C3 47°; O1-C2-C3-C4 -116°; O1-C2-C6-C7 -27° | 0.004 |
| 3 | H12-O1-C2-C3 178°; O1-C2-C3-C4 131°; O1-C2-C6-C7 137° | 0.011 |
| 4 | H12-O1-C2-C3 -169°; O1-C2-C3-C4 -118°; O1-C2-C6-C7 139° | 0.020 |
| 5 | H12-O1-C2-C3 45°; O1-C2-C3-C4 116°; O1-C2-C6-C7 -31° | 0.061 |

O[C@@H](/C=C\F)c1ccccc1:

| conformer | shape | relative energy (eV) |
| --- | --- | --- |
| 1 | H12-O1-C2-C3 58°; O1-C2-C3-C4 -123°; O1-C2-C6-C7 171° | 0.000 |
| 2 | H12-O1-C2-C3 55°; O1-C2-C3-C4 -122°; O1-C2-C6-C7 158° | 0.002 |
| 3 | H12-O1-C2-C3 -177°; O1-C2-C3-C4 -133°; O1-C2-C6-C7 147° | 0.006 |
| 4 | H12-O1-C2-C3 -62°; O1-C2-C3-C4 42°; O1-C2-C6-C7 -130° | 0.092 |

O[C@@H](/C=C/OC(F)(F)F)C1CC1:

| conformer | shape | relative energy (eV) |
| --- | --- | --- |
| 1 | H13-O1-C2-C3 -167°; O1-C2-C3-C4 3°; C3-C4-O5-C6 -177°; C4-O5-C6-F7 -60°; O1-C2-C10-C11 82° | 0.000 |
| 2 | H13-O1-C2-C3 51°; O1-C2-C3-C4 -119°; C3-C4-O5-C6 174°; C4-O5-C6-F7 180°; O1-C2-C10-C11 83° | 0.039 |
| 3 | H13-O1-C2-C3 -167°; O1-C2-C3-C4 3°; C3-C4-O5-C6 2°; C4-O5-C6-F7 179°; O1-C2-C10-C11 83° | 0.048 |
| 4 | H13-O1-C2-C3 -87°; O1-C2-C3-C4 -4°; C3-C4-O5-C6 -179°; C4-O5-C6-F7 60°; O1-C2-C10-C11 76° | 0.054 |
| 5 | H13-O1-C2-C3 -90°; O1-C2-C3-C4 2°; C3-C4-O5-C6 179°; C4-O5-C6-F7 -61°; O1-C2-C10-C11 -151° | 0.055 |

O[C@@H](/C=C\OC(F)(F)F)C1CC1:

| conformer | shape | relative energy (eV) |
| --- | --- | --- |
| 1 | H13-O1-C2-C3 -169°; O1-C2-C3-C4 -145°; C3-C4-O5-C6 -177°; C4-O5-C6-F7 -60°; O1-C2-C10-C11 82° | 0.000 |
| 2 | H13-O1-C2-C3 57°; O1-C2-C3-C4 -123°; C3-C4-O5-C6 -174°; C4-O5-C6-F7 61°; O1-C2-C10-C11 84° | 0.021 |
| 3 | H13-O1-C2-C3 59°; O1-C2-C3-C4 -124°; C3-C4-O5-C6 -178°; C4-O5-C6-F7 60°; O1-C2-C10-C11 -38° | 0.028 |
| 4 | H13-O1-C2-C3 65°; O1-C2-C3-C4 -139°; C3-C4-O5-C6 177°; C4-O5-C6-F7 -59°; O1-C2-C10-C11 -160° | 0.053 |
| 5 | H13-O1-C2-C3 167°; O1-C2-C3-C4 -142°; C3-C4-O5-C6 169°; C4-O5-C6-F7 61°; O1-C2-C10-C11 -41° | 0.065 |